Reaction enthalpies from bond strengths (computed, gas phase, 298.15 K, bond dissociation enthalpies in kJ/mol, ±2 kJ/mol)

C=CC(=O)OCc1ccc(F)cc1 + [H][H] -> F + C=CC(=O)OCc1ccccc1: ΔH -76.5 kJ/mol
  broken: F-C in C=CC(=O)OCc1ccc(F)cc1 530.2, H-H in [H][H] 435.4
  formed: F-H in F 570.3, C-H in C=CC(=O)OCc1ccccc1 471.8